Effects of one substituent, calculated (isolated molecules, 298.15 K, from a machine-learned potential, ±0.5 kcal/mol)

Bond dissociation enthalpy:

substituent,molecule,product,bond dissociation enthalpy (kcal/mol)
carboxymethyl,C#CC(O)(CCC(=O)O)OC,C#C[C](O)CCC(=O)O + C[O],74.8
difluoromethyl,C#CC(O)(CC(F)F)OC,C#C[C](O)CC(F)F + C[O],75.5
H,C#CC(C)(O)OC,C#C[C](C)O + C[O],75.9
acetamido,C#CC(O)(CNC(C)=O)OC,C#C[C](O)CNC(C)=O + C[O],76.7
nitro,C#CC(O)(C[N+](=O)[O-])OC,C#C[C](O)C[N+](=O)[O-] + C[O],77.2

Deprotonation enthalpy:

substituent,molecule,product,deprotonation enthalpy (kcal/mol)
hydroxymethyl,CC(C)(C)N1CC(CO)CC1=O,CC(C)(C)N1CC(CO)[CH-]C1=O,367.5
ethynyl,C#CC1CC(=O)N(C(C)(C)C)C1,C#CC1[CH-]C(=O)N(C(C)(C)C)C1,369.2
aminomethyl,CC(C)(C)N1CC(CN)CC1=O,CC(C)(C)N1CC(CN)[CH-]C1=O,370.5
benzyl,CC(C)(C)N1CC(Cc2ccccc2)CC1=O,CC(C)(C)N1CC(Cc2ccccc2)[CH-]C1=O,370.6
cyclopropyl,CC(C)(C)N1CC(C2CC2)CC1=O,CC(C)(C)N1CC(C2CC2)[CH-]C1=O,371.9

Hydrogenation of the C=O bond with [H][H]:

substituent,molecule,product,reaction enthalpy (kcal/mol)
cyano,CC(=O)OC(=O)CCC(=O)C#N,CC(=O)OC(=O)CCC(O)C#N,-20.1
difluoromethyl,CC(=O)OC(=O)CCC(=O)C(F)F,CC(=O)OC(=O)CCC(O)C(F)F,-20.1
carboxy,CC(=O)OC(=O)CCC(=O)C(=O)O,CC(=O)OC(=O)CCC(O)C(=O)O,-18.6
4-cyanophenyl,CC(=O)OC(=O)CCC(=O)c1ccc(C#N)cc1,CC(=O)OC(=O)CCC(O)c1ccc(C#N)cc1,-13.0
allyl,C=CCC(=O)CCC(=O)OC(C)=O,C=CCC(O)CCC(=O)OC(C)=O,-12.8